Conformers of C#C[C@@H](F)COc1ccccc1 (computed, isolated molecules, atoms numbered as in the SMILES, hydrogens last, ±0.004 eV)

conformer	shape	relative energy (eV)
1	C2-C3-C5-O6 171°; C3-C5-O6-C7 179°; C5-O6-C7-C8 0°	0.000
2	C2-C3-C5-O6 68°; C3-C5-O6-C7 -179°; C5-O6-C7-C8 179°	0.025
3	C2-C3-C5-O6 172°; C3-C5-O6-C7 -78°; C5-O6-C7-C8 178°	0.031
4	C2-C3-C5-O6 171°; C3-C5-O6-C7 100°; C5-O6-C7-C8 -15°	0.051
5	C2-C3-C5-O6 -56°; C3-C5-O6-C7 180°; C5-O6-C7-C8 179°	0.054